**Bonds broken and formed, computed (gas phase, 298.15 K, bond dissociation enthalpies in kJ/mol, from a machine-learned potential, ±1.9 kJ/mol)**

N=CC=CC=O + O → O=CC=CC=NO + [H][H]
Broken: N-H in N=CC=CC=O 385, O-H in O 496
Formed: N-O in O=CC=CC=NO 266, H-H in [H][H] 435
ΔH = 881 - 701 = 180 kJ/mol

N=CC=CCCl + CCl → C + N=CC=CC(Cl)Cl
Broken: H-C in N=CC=CCCl 338, C-Cl in CCl 350
Formed: H-C in C 438, C-Cl in N=CC=CC(Cl)Cl 249
ΔH = 688 - 687 = 1 kJ/mol

N=CC=CN + [H][H] → N + C=CC=N
Broken: N-C in N=CC=CN 459, H-H in [H][H] 435
Formed: N-H in N 449, C-H in C=CC=N 467
ΔH = 894 - 916 = -22 kJ/mol

N=CC=COC(F)(F)F + O → ON=CC=COC(F)(F)F + [H][H]
Broken: N-H in N=CC=COC(F)(F)F 384, O-H in O 496
Formed: N-O in ON=CC=COC(F)(F)F 267, H-H in [H][H] 435
ΔH = 880 - 702 = 178 kJ/mol